Calculated positions (Å), displacements from the relaxed shape (Å), forces (eV/Å, ±0.009) and work on the way back, half of force times distance (eV), distorted molecules. Atoms in the order of the SMILES, hydrogens last

**NC(=O)c1ccccn1**

N1: at (-2.015, -1.687, 0.898); moved by (-0.049, 0.015, 0.015); force (2.131, 1.289, -2.334); work (0.060)
C2: at (-1.239, -0.660, 1.377); moved by (-0.013, 0.022, 0.014); force (-0.383, -1.671, -1.534); work (0.027)
O3: at (-1.312, -0.243, 2.497); moved by (0.000, -0.004, 0.003); force (0.008, 0.710, 1.270); work (0.000)
C4: at (-0.245, -0.122, 0.366); moved by (0.008, -0.013, -0.001); force (-1.181, -0.342, 0.328); work (0.003)
C5: at (0.523, 0.920, 0.757); moved by (-0.043, -0.021, -0.004); force (2.813, 2.366, -0.557); work (0.084)
C6: at (1.456, 1.495, -0.182); moved by (0.003, 0.031, -0.013); force (-0.884, -1.128, 0.299); work (0.021)
C7: at (1.488, 0.915, -1.469); moved by (0.007, -0.002, -0.023); force (-0.117, 1.318, 2.132); work (0.026)
C8: at (0.613, -0.092, -1.739); moved by (-0.008, 0.042, 0.001); force (-0.409, -1.828, -0.871); work (0.037)
N9: at (-0.225, -0.626, -0.858); moved by (0.011, 0.021, -0.002); force (-0.374, -0.441, -0.309); work (0.006)
H10: at (-1.840, -1.985, -0.079); moved by (-0.002, 0.004, -0.009); force (-0.349, 0.265, 1.269); work (0.005)
H11: at (-2.646, -2.125, 1.485); moved by (0.007, 0.001, 0.008); force (-1.201, -0.836, 1.062); work (0.000)
H12: at (0.513, 1.302, 1.768); moved by (0.027, -0.015, -0.001); force (-0.295, -0.126, -0.001); work (0.003)
H13: at (2.141, 2.308, 0.100); moved by (0.034, 0.025, 0.007); force (-0.515, -0.485, -0.127); work (0.015)
H14: at (2.145, 1.266, -2.204); moved by (-0.008, -0.027, -0.001); force (0.828, 0.420, -0.921); work (0.009)
H15: at (0.640, -0.620, -2.702); moved by (0.021, -0.035, 0.022); force (-0.069, 0.489, 0.292); work (0.006)

Sum of the work: 0.302 eV. Energy above the relaxed shape: 0.305 eV

**O=C=C(CBr)OC(F)(F)F**

O1: at (0.435, -0.948, 2.760); moved by (0.007, -0.015, 0.013); force (-0.152, 0.776, -1.696); work (0.017)
C2: at (0.357, -0.441, 1.702); moved by (-0.020, -0.003, -0.001); force (0.135, -0.077, 0.105); work (0.001)
C3: at (0.303, 0.106, 0.453); moved by (-0.038, 0.010, -0.035); force (1.326, -0.935, 2.304); work (0.070)
C4: at (1.554, 0.225, -0.351); moved by (0.011, -0.009, -0.004); force (-1.666, 0.926, -0.448); work (0.012)
Br5: at (2.195, 2.080, -0.392); moved by (-0.003, -0.004, 0.023); force (0.034, 0.130, -0.042); work (0.001)
O6: at (-0.882, 0.729, 0.115); moved by (-0.026, 0.031, 0.025); force (-0.065, -0.868, -0.776); work (0.022)
C7: at (-1.682, -0.137, -0.584); moved by (0.028, -0.008, -0.020); force (-2.068, 0.831, 1.095); work (0.043)
F8: at (-1.172, -0.651, -1.651); moved by (-0.020, 0.029, -0.010); force (1.231, -0.520, -1.037); work (0.015)
F9: at (-2.114, -1.178, 0.178); moved by (0.019, -0.055, -0.034); force (0.309, 0.986, -0.340); work (0.018)
F10: at (-2.726, 0.598, -0.967); moved by (0.019, 0.009, -0.026); force (-0.021, -0.392, 0.392); work (0.007)
H11: at (1.339, -0.019, -1.391); moved by (-0.008, 0.017, -0.012); force (0.323, -0.086, 0.140); work (0.003)
H12: at (2.359, -0.318, 0.062); moved by (-0.003, 0.042, 0.017); force (0.613, -0.772, 0.302); work (0.015)

Sum of the work: 0.225 eV. Energy above the relaxed shape: 0.224 eV

**CO/C(=C\B(O)O)C1CC1**

C1: at (-1.336, -1.990, -0.044); moved by (-0.012, 0.001, 0.031); force (-0.192, 0.094, -0.293); work (0.003)
O2: at (-1.283, -0.565, -0.031); moved by (-0.013, 0.008, -0.021); force (1.040, 0.024, 0.388); work (0.011)
C3: at (-0.012, 0.017, 0.213); moved by (0.038, -0.005, -0.019); force (-2.218, 0.206, 0.734); work (0.050)
C4: at (-0.020, 1.286, 0.639); moved by (0.020, -0.016, -0.001); force (-0.111, 0.835, -0.109); work (0.008)
B5: at (-1.281, 2.197, 0.900); moved by (0.019, 0.024, 0.000); force (-0.839, -2.996, -0.724); work (0.044)
O6: at (-2.582, 1.688, 0.756); moved by (-0.005, -0.035, 0.023); force (0.887, 1.968, 0.526); work (0.031)
O7: at (-1.096, 3.441, 1.318); moved by (0.014, -0.019, 0.001); force (-0.671, 1.592, 0.410); work (0.020)
C8: at (1.142, -0.808, -0.009); moved by (-0.010, -0.007, 0.035); force (2.076, -0.383, -1.800); work (0.041)
C9: at (2.448, -0.159, -0.475); moved by (0.020, -0.010, 0.003); force (-3.672, 1.432, -1.366); work (0.046)
C10: at (1.596, -0.934, -1.493); moved by (-0.029, 0.004, -0.021); force (1.091, -0.088, 1.955); work (0.037)
H11: at (-2.380, -2.218, -0.271); moved by (-0.021, 0.021, 0.010); force (0.203, -0.083, 0.187); work (0.002)
H12: at (-0.725, -2.345, -0.882); moved by (-0.034, 0.032, -0.010); force (-0.007, -0.270, 0.400); work (0.006)
H13: at (-1.048, -2.450, 0.926); moved by (-0.017, -0.012, 0.049); force (-0.081, 0.357, -0.641); work (0.017)
H14: at (0.950, 1.751, 0.766); moved by (0.013, 0.015, -0.031); force (0.012, -0.134, 0.092); work (0.002)
H15: at (-2.602, 0.810, 0.413); moved by (-0.042, 0.003, -0.023); force (0.320, -0.929, -0.293); work (0.005)
H16: at (-1.967, 3.862, 1.424); moved by (-0.016, -0.043, -0.024); force (0.569, -0.069, 0.035); work (0.003)
H17: at (1.309, -1.725, 0.548); moved by (0.048, -0.039, -0.020); force (-0.370, 0.203, 0.105); work (0.014)
H18: at (3.311, -0.527, -0.097); moved by (-0.038, 0.052, 0.021); force (2.433, -1.333, 0.811); work (0.072)
H19: at (2.445, 0.928, -0.603); moved by (0.013, 0.005, -0.019); force (-0.076, -0.480, 0.164); work (0.003)
H20: at (1.059, -0.365, -2.219); moved by (-0.020, 0.015, -0.001); force (-0.174, 0.162, -0.279); work (-0.003)
H21: at (2.009, -1.889, -1.768); moved by (0.009, 0.009, 0.025); force (-0.219, -0.107, -0.302); work (0.005)

Sum of the work: 0.416 eV. Energy above the relaxed shape: 0.414 eV

**CC(=O)O[C@H]1C[C@H]1/C=C\c1ccc(F)cc1**

C1: at (-1.449, 3.762, 0.000); moved by (0.000, 0.000, 0.000); force (0.126, 0.290, 0.220); work (0.000)
C2: at (-1.643, 2.302, 0.264); moved by (0.000, 0.000, 0.000); force (1.722, 1.906, 3.067); work (0.000)
O3: at (-1.329, 1.719, 1.268); moved by (0.000, 0.000, 0.000); force (0.458, -0.176, 1.116); work (0.000)
O4: at (-2.181, 1.743, -0.709); moved by (0.047, 0.048, 0.086); force (-2.660, -3.393, -4.907); work (0.355)
C5: at (-2.366, 0.298, -0.659); moved by (0.000, 0.000, 0.000); force (0.337, 0.759, 0.582); work (0.000)
C6: at (-2.475, -0.453, -1.932); moved by (0.000, 0.000, 0.000); force (0.080, 0.390, -0.085); work (0.000)
C7: at (-1.210, -0.559, -1.103); moved by (0.000, 0.000, 0.000); force (-0.109, 0.020, 0.054); work (0.000)
C8: at (0.020, 0.082, -1.606); moved by (0.000, 0.000, 0.000); force (0.060, 0.042, -0.044); work (0.000)
C9: at (1.256, -0.093, -1.115); moved by (0.000, 0.000, 0.000); force (-0.049, -0.034, 0.035); work (0.000)
C10: at (1.633, -0.890, 0.063); moved by (0.000, 0.000, 0.000); force (0.017, -0.006, -0.001); work (0.000)
C11: at (0.855, -0.913, 1.226); moved by (0.000, 0.000, 0.000); force (0.005, -0.008, -0.015); work (0.000)
C12: at (1.242, -1.670, 2.326); moved by (0.000, 0.000, 0.000); force (-0.036, 0.002, 0.031); work (0.000)
C13: at (2.414, -2.399, 2.253); moved by (0.000, 0.000, 0.000); force (-0.005, -0.011, 0.013); work (0.000)
F14: at (2.789, -3.134, 3.314); moved by (0.000, 0.000, 0.000); force (0.002, 0.007, -0.016); work (0.000)
C15: at (3.222, -2.386, 1.131); moved by (0.000, 0.000, 0.000); force (0.032, -0.011, -0.002); work (0.000)
C16: at (2.827, -1.620, 0.043); moved by (0.000, 0.000, 0.000); force (-0.044, 0.016, 0.000); work (0.000)
H17: at (-2.373, 4.203, -0.370); moved by (0.000, 0.000, 0.000); force (0.015, 0.004, 0.015); work (0.000)
H18: at (-0.690, 3.883, -0.770); moved by (0.000, 0.000, 0.000); force (0.009, 0.005, 0.006); work (0.000)
H19: at (-1.129, 4.254, 0.911); moved by (0.000, 0.000, 0.000); force (0.010, 0.051, -0.015); work (0.000)
H20: at (-2.930, -0.004, 0.210); moved by (0.000, 0.000, 0.000); force (0.019, 0.042, -0.012); work (0.000)
H21: at (-3.144, -1.299, -1.971); moved by (0.000, 0.000, 0.000); force (-0.057, 0.063, 0.044); work (0.000)
H22: at (-2.404, 0.129, -2.839); moved by (0.000, 0.000, 0.000); force (0.038, -0.029, -0.066); work (0.000)
H23: at (-1.071, -1.467, -0.532); moved by (0.000, 0.000, 0.000); force (0.006, 0.023, 0.007); work (0.000)
H24: at (-0.091, 0.723, -2.472); moved by (0.000, 0.000, 0.000); force (-0.010, -0.005, 0.009); work (0.000)
H25: at (2.075, 0.378, -1.645); moved by (0.000, 0.000, 0.000); force (0.013, 0.015, -0.014); work (0.000)
H26: at (-0.035, -0.303, 1.288); moved by (0.000, 0.000, 0.000); force (-0.014, 0.035, 0.011); work (0.000)
H27: at (0.654, -1.688, 3.232); moved by (0.000, 0.000, 0.000); force (0.019, 0.007, -0.022); work (0.000)
H28: at (4.137, -2.959, 1.121); moved by (0.000, 0.000, 0.000); force (-0.003, 0.000, -0.001); work (0.000)
H29: at (3.447, -1.594, -0.842); moved by (0.000, 0.000, 0.000); force (0.017, -0.002, -0.010); work (0.000)

Sum of the work: 0.355 eV. Energy above the relaxed shape: 0.319 eV